Computed effects of one substituent (gas phase, 298.15 K, from a machine-learned potential, ±2 kJ/mol)

**Bond dissociation enthalpy**

{"substituent": "mercapto", "molecule": "COc1cc(S)[nH]n1", "product": "COC1=N[N]C(S)=C1 + [H]", "bond_dissociation_enthalpy_kj_per_mol": 391}
{"substituent": "fluoro", "molecule": "COc1cc(F)[nH]n1", "product": "COC1=N[N]C(F)=C1 + [H]", "bond_dissociation_enthalpy_kj_per_mol": 394}
{"substituent": "carbamoyl", "molecule": "COc1cc(C(N)=O)[nH]n1", "product": "COC1=N[N]C(C(N)=O)=C1 + [H]", "bond_dissociation_enthalpy_kj_per_mol": 406}
{"substituent": "hydroxymethyl", "molecule": "COc1cc(CO)[nH]n1", "product": "COC1=N[N]C(CO)=C1 + [H]", "bond_dissociation_enthalpy_kj_per_mol": 407}
{"substituent": "aminomethyl", "molecule": "COc1cc(CN)[nH]n1", "product": "COC1=N[N]C(CN)=C1 + [H]", "bond_dissociation_enthalpy_kj_per_mol": 408}
{"substituent": "H", "molecule": "COc1cc[nH]n1", "product": "COC1=N[N]C=C1 + [H]", "bond_dissociation_enthalpy_kj_per_mol": 410}
{"substituent": "propargyl", "molecule": "C#CCc1cc(OC)n[nH]1", "product": "C#CCC1=CC(OC)=N[N]1 + [H]", "bond_dissociation_enthalpy_kj_per_mol": 412}
{"substituent": "methylsulfonyl", "molecule": "COc1cc(S(C)(=O)=O)[nH]n1", "product": "COC1=N[N]C(S(C)(=O)=O)=C1 + [H]", "bond_dissociation_enthalpy_kj_per_mol": 415}

{"substituent": "dimethylamino", "molecule": "CN(C)C(NC(=O)c1ccccc1)C(N)=O", "product": "CN(C)C(N[C]=O)C(N)=O + [c]1ccccc1", "bond_dissociation_enthalpy_kj_per_mol": 427}
{"substituent": "cyclopropyl", "molecule": "NC(=O)C(NC(=O)c1ccccc1)C1CC1", "product": "NC(=O)C(N[C]=O)C1CC1 + [c]1ccccc1", "bond_dissociation_enthalpy_kj_per_mol": 428}
{"substituent": "amino", "molecule": "NC(=O)C(N)NC(=O)c1ccccc1", "product": "NC(=O)C(N)N[C]=O + [c]1ccccc1", "bond_dissociation_enthalpy_kj_per_mol": 429}
{"substituent": "fluoro", "molecule": "NC(=O)C(F)NC(=O)c1ccccc1", "product": "NC(=O)C(F)N[C]=O + [c]1ccccc1", "bond_dissociation_enthalpy_kj_per_mol": 431}
{"substituent": "chloro", "molecule": "NC(=O)C(Cl)NC(=O)c1ccccc1", "product": "NC(=O)C(Cl)N[C]=O + [c]1ccccc1", "bond_dissociation_enthalpy_kj_per_mol": 432}
{"substituent": "methoxycarbonyl", "molecule": "COC(=O)C(NC(=O)c1ccccc1)C(N)=O", "product": "COC(=O)C(N[C]=O)C(N)=O + [c]1ccccc1", "bond_dissociation_enthalpy_kj_per_mol": 433}
{"substituent": "hydroxy", "molecule": "NC(=O)C(O)NC(=O)c1ccccc1", "product": "NC(=O)C(O)N[C]=O + [c]1ccccc1", "bond_dissociation_enthalpy_kj_per_mol": 433}
{"substituent": "hydroxymethyl", "molecule": "NC(=O)C(CO)NC(=O)c1ccccc1", "product": "NC(=O)C(CO)N[C]=O + [c]1ccccc1", "bond_dissociation_enthalpy_kj_per_mol": 434}

**Deprotonation enthalpy**

{"substituent": "methylsulfonyl", "molecule": "CSC(O)C(=O)OCS(C)(=O)=O", "product": "CS[C-](O)C(=O)OCS(C)(=O)=O", "deprotonation_enthalpy_kj_per_mol": 1438}
{"substituent": "hydroxymethyl", "molecule": "CSC(O)C(=O)OCCO", "product": "CS[C-](O)C(=O)OCCO", "deprotonation_enthalpy_kj_per_mol": 1470}
{"substituent": "hydroxy", "molecule": "CSC(O)C(=O)OCO", "product": "CS[C-](O)C(=O)OCO", "deprotonation_enthalpy_kj_per_mol": 1475}
{"substituent": "acetamido", "molecule": "CSC(O)C(=O)OCNC(C)=O", "product": "CS[C-](O)C(=O)OCNC(C)=O", "deprotonation_enthalpy_kj_per_mol": 1479}
{"substituent": "phenyl", "molecule": "CSC(O)C(=O)OCc1ccccc1", "product": "CS[C-](O)C(=O)OCc1ccccc1", "deprotonation_enthalpy_kj_per_mol": 1497}
{"substituent": "methoxycarbonyl", "molecule": "COC(=O)COC(=O)C(O)SC", "product": "COC(=O)COC(=O)[C-](O)SC", "deprotonation_enthalpy_kj_per_mol": 1498}
{"substituent": "ethyl", "molecule": "CCCOC(=O)C(O)SC", "product": "CCCOC(=O)[C-](O)SC", "deprotonation_enthalpy_kj_per_mol": 1513}
{"substituent": "dimethylamino", "molecule": "CSC(O)C(=O)OCN(C)C", "product": "CS[C-](O)C(=O)OCN(C)C", "deprotonation_enthalpy_kj_per_mol": 1518}